## Calculated proton affinities of CC(C)CC(C)(C)O (gas phase, 298.15 K, machine-learned potential, ±0.02 eV)

ion formed	atom	proton affinity (eV)
CC(C)CC(C)(C)[OH2+]	O	8.628